# Computed reaction thermochemistry (isolated molecules, 298.15 K, ±0.03 eV)

reaction,type,heat of reaction (eV)
CC(=O)[SiH2]OCc1ccc([N+](=O)[O-])cc1 + CN → CN=C(C)[SiH2]OCc1ccc([N+](=O)[O-])cc1 + O,imine formation with methylamine,-0.240
CC(=O)[SiH2]OCc1ccc([N+](=O)[O-])cc1 + O[N+](=O)[O-] → CC(=O)[SiH2]OCc1ccc([N+](=O)[O-])cc1[N+](=O)[O-] + O,nitration of the aromatic ring with nitric acid,-1.121
CC(=O)[SiH2]OCc1ccc([N+](=O)[O-])cc1 + CO → COC(C)(O)[SiH2]OCc1ccc([N+](=O)[O-])cc1,addition of methanol to the carbonyl group,-0.424
CC(=O)[SiH2]OCc1ccc([N+](=O)[O-])cc1 + ClCl → O=C(CCl)[SiH2]OCc1ccc([N+](=O)[O-])cc1 + Cl,chlorination of a saturated carbon,-1.110
CC(=O)[SiH2]OCc1ccc([N+](=O)[O-])cc1 + C → CC + O=C[SiH2]OCc1ccc([N+](=O)[O-])cc1,exchange of groups with methane,0.492
CC(=O)[SiH2]OCc1ccc([N+](=O)[O-])cc1 + O[N+](=O)[O-] → CC(=O)[SiH2]OCc1ccc([N+](=O)[O-])c([N+](=O)[O-])c1 + O,nitration of the aromatic ring with nitric acid,-0.828
CC(=O)[SiH2]OCc1ccc([N+](=O)[O-])cc1 + 3 [H][H] → CC(=O)[SiH2]OCc1ccc(N)cc1 + 2 O,reduction of the nitro group with hydrogen,-4.809
CC(=O)[SiH2]OCc1ccc([N+](=O)[O-])cc1 + [H][H] → CC(O)[SiH2]OCc1ccc([N+](=O)[O-])cc1,hydrogenation of the C=O bond,-0.743
CC(C)(C)CO[SiH2]C(=O)O + C → CC(C)C + CCO[SiH2]C(=O)O,exchange of groups with methane,0.246
CC(C)(C)CO[SiH2]C(=O)O + ClCl → CC(C)(CCl)CO[SiH2]C(=O)O + Cl,chlorination of a saturated carbon,-1.237
CC(C)(C)CO[SiH2]C(=O)O + ClCl → CC(C)(C)C(Cl)O[SiH2]C(=O)O + Cl,chlorination of a saturated carbon,-1.439
CC(C)(C)CO[SiH2]C(=O)O + CN → CNC(=O)[SiH2]OCC(C)(C)C + O,condensation of the acid with methylamine,-0.338
CC(C)(C)CO[SiH2]C(=O)O + CO → COC(=O)[SiH2]OCC(C)(C)C + O,esterification with methanol,-0.222
CC(C)(C)CO[SiH2]CO + C → CC(C)(C)C + CO[SiH2]CO,exchange of groups with methane,0.267
CC(C)(C)CO[SiH2]CO + ClCl → CC(C)(C)CO[SiH2]C(O)Cl + Cl,chlorination of a saturated carbon,-1.437
CC(C)(C)CO[SiH2]CO → CC(C)(C)CO[SiH2]C=O + [H][H],loss of hydrogen from the alcohol,1.005
CC(C)(C)CO[SiH2]CO + ClCl → CC(C)(CCl)CO[SiH2]CO + Cl,chlorination of a saturated carbon,-1.238
CC(C)CO[SiH2]Br + C → CCC + CCO[SiH2]Br,exchange of groups with methane,0.203
CC(C)CO[SiH2]Br + ClCl → CC(CCl)CO[SiH2]Br + Cl,chlorination of a saturated carbon,-1.248
CC(C)CO[SiH2]Br + ClCl → CC(C)(Cl)CO[SiH2]Br + Cl,chlorination of a saturated carbon,-1.431
CC(C)CO[SiH2]Br + C → CC + CCCO[SiH2]Br,exchange of groups with methane,0.197
CC(C)CO[SiH2]C=O + ClCl → CC(C)C(Cl)O[SiH2]C=O + Cl,chlorination of a saturated carbon,-1.457
CC(C)CO[SiH2]C=O + OO → CC(C)CO[SiH2]C(=O)O + O,oxidation of the C(=O)-H group with hydrogen peroxide,-3.980
CC(C)CO[SiH2]C=O + NO → CC(C)CO[SiH2]C=NO + O,oxime formation,-0.925
CC(C)CO[SiH2]C=O + CO → COC(O)[SiH2]OCC(C)C,addition of methanol to the carbonyl group,-0.628
CC(C)CO[SiH2]C=O + O → CC(C)CO[SiH2]C(O)O,hydration of the carbonyl group,-0.401
CC(C)CO[SiH2]C=O + ClCl → CC(C)(Cl)CO[SiH2]C=O + Cl,chlorination of a saturated carbon,-1.434
CC(C)CO[SiH2]C=O + C → CCC + CCO[SiH2]C=O,exchange of groups with methane,0.203
CC(C)CO[SiH2]C=O + CN → CN=C[SiH2]OCC(C)C + O,imine formation with methylamine,-0.430
CC(C)CO[SiH3] + ClCl → CC(C)(Cl)CO[SiH3] + Cl,chlorination of a saturated carbon,-1.447
CC(C)CO[SiH3] + C → CCC + CCO[SiH3],exchange of groups with methane,0.202
CC(C)CO[SiH3] + C → CC(C)C + CO[SiH3],exchange of groups with methane,0.265
CC(C)CO[SiH3] + ClCl → CC(C)C(Cl)O[SiH3] + Cl,chlorination of a saturated carbon,-1.457
CC(C)[SiH2]OCC=O + OO → CC(C)[SiH2]OCC(=O)O + O,oxidation of the C(=O)-H group with hydrogen peroxide,-3.823
CC(C)[SiH2]OCC=O + C#N → CC(C)[SiH2]OCC(O)C#N,addition of hydrogen cyanide to the carbonyl group,-0.677
CC(C)[SiH2]OCC=O + ClCl → CC(C)(Cl)[SiH2]OCC=O + Cl,chlorination of a saturated carbon,-1.404
CC(C)[SiH2]OCC=O + CO → COC(O)CO[SiH2]C(C)C,addition of methanol to the carbonyl group,-0.592
CC(C)[SiH2]OCC=O + CN → CN=CCO[SiH2]C(C)C + O,imine formation with methylamine,-0.224
CC(C)[SiH2]OCC=O + NO → CC(C)[SiH2]OCC=NO + O,oxime formation,-0.557
CC(C)[SiH2]OCC=O + ClCl → CC(C)[SiH2]OC(Cl)C=O + Cl,chlorination of a saturated carbon,-1.305
CC(C)[SiH2]OCC=O + C → C=O + CCO[SiH2]C(C)C,exchange of groups with methane,0.370
CCCO[SiH2]OC(C)=O + ClCl → CCC(Cl)O[SiH2]OC(C)=O + Cl,chlorination of a saturated carbon,-1.452
CCCO[SiH2]OC(C)=O + C → CC + CCO[SiH2]OC(C)=O,exchange of groups with methane,0.120
CCCO[SiH2]OC(C)=O + ClCl → CC(=O)O[SiH2]OCC(C)Cl + Cl,chlorination of a saturated carbon,-1.342